Calculated conformers of FC(F)(F)O[C@H](Br)CC1CC1 (gas phase, atoms numbered as in the SMILES, hydrogens last, machine-learned potential, ±0.4 kJ/mol)

conformer	shape	ΔE (kJ/mol)
1	F1-C2-O5-C6 176°; C2-O5-C6-Br7 -96°; O5-C6-C8-C9 -66°; C6-C8-C9-C10 -149°	0.00
2	F1-C2-O5-C6 -61°; C2-O5-C6-Br7 -97°; O5-C6-C8-C9 -175°; C6-C8-C9-C10 147°	1.38
3	F1-C2-O5-C6 -62°; C2-O5-C6-Br7 -96°; O5-C6-C8-C9 -176°; C6-C8-C9-C10 -165°	5.18
4	F1-C2-O5-C6 -43°; C2-O5-C6-Br7 -77°; O5-C6-C8-C9 60°; C6-C8-C9-C10 -155°	6.46